**Bonds broken and formed, calculated (gas phase, 298.15 K, bond dissociation enthalpies in kcal/mol, ±0.7 kcal/mol)**

COc1ccc(-c2cccc(OC(C)=O)c2)cc1 + hydrogen fluoride (F) → CC(=O)F + COc1ccc(-c2cccc(O)c2)cc1; broken C-O in COc1ccc(-c2cccc(OC(C)=O)c2)cc1 76.4, F-H in hydrogen fluoride (F) 136.3; formed C-F in CC(=O)F 121.7, O-H in COc1ccc(-c2cccc(O)c2)cc1 87.5; ΔH 212.7 - 209.2 = 3.5 kcal/mol